Calculated bond lengths and angles (gas phase, atoms numbered as in the SMILES, hydrogens last)

O=C(/C=C\CCO)OCC(F)(F)F:

bond,length (Å)
O1=C2,1.211
C2-C3,1.470
C3=C4,1.339
C4-C5,1.494
C5-C6,1.530
C6-O7,1.410
C2-O8,1.350
O8-C9,1.418
C9-C10,1.508
C10-F11,1.332
C10-F12,1.337
C10-F13,1.332
C3-H14,1.080
C4-H15,1.084
C5-H16,1.091
C5-H17,1.088
C6-H18,1.094
C6-H19,1.090
O7-H20,0.963
C9-H21,1.088
C9-H22,1.088

angle,value (degrees)
O1-C2-C3,127.8
O1-C2-O8,121.8
C3-C2-O8,110.4
C2-C3-C4,124.2
C3-C4-C5,127.5
C4-C5-C6,112.2
C5-C6-O7,112.8
C2-O8-C9,114.2
O8-C9-C10,106.7
C9-C10-F11,112.0
C9-C10-F12,109.0
C9-C10-F13,112.0
F11-C10-F12,107.9
F11-C10-F13,107.8

C(=C/[C@H]1CO1)/C=C/Oc1ccccc1:

bond,length (Å)
C1=C2,1.343
C2-C3,1.471
C3-C4,1.466
C4-O5,1.424
C1-C6,1.449
C6=C7,1.337
C7-O8,1.363
O8-C9,1.374
C9:C10,1.391
C10:C11,1.387
C11:C12,1.393
C12:C13,1.388
C13:C14,1.393
O5-C3,1.439
C14:C9,1.389
C1-H15,1.084
C2-H16,1.083
C3-H17,1.082
C4-H18,1.083
C4-H19,1.082
C6-H20,1.081
C7-H21,1.084
C10-H22,1.080
C11-H23,1.081
C12-H24,1.080
C13-H25,1.081
C14-H26,1.081

angle,value (degrees)
C2-C1-C6,126.4
C1-C2-C3,125.6
C2-C3-C4,120.5
C2-C3-O5,115.5
C4-C3-O5,58.7
C3-C4-O5,59.7
C4-O5-C3,61.6
C1-C6-C7,121.2
C6-C7-O8,121.0
C7-O8-C9,117.2
O8-C9-C10,116.5
O8-C9-C14,122.6
C10-C9-C14,120.9
C9-C10-C11,119.4

BrC[P@H]C1CC1:

bond,length (Å)
Br1-C2,1.946
C2-P3,1.845
P3-C4,1.810
C4-C5,1.512
C5-C6,1.494
C6-C4,1.510
C2-H7,1.086
C2-H8,1.086
P3-H9,1.418
C4-H10,1.082
C5-H11,1.079
C5-H12,1.080
C6-H13,1.080
C6-H14,1.079

angle,value (degrees)
Br1-C2-P3,110.0
C2-P3-C4,100.4
P3-C4-C5,117.0
P3-C4-C6,117.6
C5-C4-C6,59.2
C4-C5-C6,60.3
C5-C6-C4,60.5